**Conformers of Cc1ccc([C@H](O)[C@@H](O)C=O)cc1 (computed, isolated molecules, atoms numbered as in the SMILES, hydrogens last, ±0.4 kJ/mol)**

{"conformer": "1", "shape": "C4-C5-C6-O7 40°; C5-C6-O7-H20 -169°; C5-C6-C8-O9 173°; C6-C8-O9-H22 117°; C6-C8-C10-O11 -116°; hydrogen bond O7-H···O9 2.19 Å; hydrogen bond O9-H···O11 2.03 Å", "energy_above_the_lowest_kj_per_mol": 0.0}
{"conformer": "2", "shape": "C4-C5-C6-O7 -156°; C5-C6-O7-H20 55°; C5-C6-C8-O9 -68°; C6-C8-O9-H22 123°; C6-C8-C10-O11 -125°; hydrogen bond O9-H···O11 2.03 Å", "energy_above_the_lowest_kj_per_mol": 4.7}
{"conformer": "3", "shape": "C4-C5-C6-O7 -156°; C5-C6-O7-H20 54°; C5-C6-C8-O9 -67°; C6-C8-O9-H22 123°; C6-C8-C10-O11 -125°; hydrogen bond O9-H···O11 2.03 Å", "energy_above_the_lowest_kj_per_mol": 4.7}
{"conformer": "4", "shape": "C4-C5-C6-O7 -65°; C5-C6-O7-H20 -68°; C5-C6-C8-O9 68°; C6-C8-O9-H22 128°; C6-C8-C10-O11 -128°; hydrogen bond O9-H···O11 2.01 Å", "energy_above_the_lowest_kj_per_mol": 6.3}
{"conformer": "5", "shape": "C4-C5-C6-O7 -87°; C5-C6-O7-H20 -71°; C5-C6-C8-O9 73°; C6-C8-O9-H22 126°; C6-C8-C10-O11 -126°; hydrogen bond O9-H···O11 2.00 Å", "energy_above_the_lowest_kj_per_mol": 7.1}